Calculated enthalpies of isomers of C6H8BrNO2 (gas phase, 298.15 K, machine-learned potential, ±0.8 kJ/mol)

isomer,relative enthalpy (kJ/mol)
C=C(CO/C=C/Br)C(N)=O,6.8
C=C(CO/C=C\Br)C(N)=O,0.0